Distorted molecules, calculated positions (Å) and forces (eV/Å, ±0.009). Atoms in the order of the SMILES, hydrogens last

## O=C[C@H](/C=C\[N+](=O)[O-])c1ccco1

Energy above the relaxed shape: 0.458 eV

20
positions, forces
O 1.550 -2.820 -0.714 -0.560 2.404 -1.201
C 1.316 -1.681 -1.146 0.590 -1.722 1.487
C 0.897 -0.506 -0.215 -1.005 -2.345 -0.640
C 0.685 -1.003 1.197 0.019 0.748 0.629
C 0.726 -0.255 2.332 -0.159 -2.392 -1.975
N 1.081 1.111 2.365 0.007 0.261 3.173
O 1.371 1.735 1.389 0.279 0.735 -1.885
O 1.107 1.582 3.518 -0.100 -0.101 -0.516
C -0.325 0.091 -0.799 -0.928 0.200 0.153
C -0.666 1.376 -1.116 1.761 -0.584 0.529
C -1.964 1.312 -1.595 -2.748 1.752 -1.418
C -2.372 0.023 -1.529 -1.966 -0.019 -0.644
O -1.423 -0.741 -1.030 2.225 -0.562 0.666
H 1.436 -1.404 -2.216 -0.100 -0.250 0.369
H 1.656 0.210 -0.329 1.055 1.054 0.207
H 0.429 -2.068 1.310 0.189 0.649 -0.088
H 0.561 -0.757 3.265 -0.035 0.526 0.406
H 0.010 2.213 -0.997 -0.293 -0.056 -0.089
H -2.599 2.142 -2.002 0.877 -0.985 0.586
H -3.308 -0.505 -1.803 0.893 0.689 0.253

## C=CO[C@H](/C=C\C(C)=O)c1ccncc1

Energy above the relaxed shape: 0.266 eV

28
positions, forces
C -1.201 -2.458 1.728 -0.017 0.021 0.021
C -0.663 -2.897 0.591 0.022 -0.042 -0.029
O -0.103 -2.164 -0.408 -0.066 -0.153 0.178
C -0.151 -0.749 -0.260 0.725 -0.168 -0.801
C 0.256 -0.256 -1.658 -4.733 3.831 2.370
C -0.354 0.835 -2.244 1.302 -1.621 0.172
C -1.459 1.674 -1.717 0.100 -0.202 0.089
C -2.170 2.527 -2.734 0.053 -0.031 0.002
O -1.778 1.682 -0.543 -0.033 0.026 0.047
C 0.865 -0.257 0.751 -0.016 0.018 0.020
C 0.659 0.926 1.454 -0.008 -0.027 -0.011
C 1.638 1.351 2.343 0.035 -0.007 0.005
N 2.779 0.695 2.569 -0.027 0.007 -0.005
C 2.962 -0.438 1.886 0.030 0.006 0.013
C 2.048 -0.951 0.974 -0.023 0.006 -0.010
H -1.615 -3.186 2.407 -0.001 0.000 -0.003
H -1.235 -1.419 2.014 0.005 -0.005 -0.004
H -0.622 -3.948 0.344 -0.006 -0.002 0.004
H -1.151 -0.438 0.039 0.043 0.099 -0.238
H 0.977 -0.770 -2.117 2.700 -1.889 -1.747
H -0.003 1.079 -3.239 -0.083 0.135 -0.070
H -2.977 3.073 -2.258 0.003 -0.003 0.008
H -1.463 3.225 -3.184 0.003 0.009 -0.004
H -2.560 1.902 -3.537 -0.006 -0.005 -0.006
H -0.245 1.501 1.308 -0.002 0.001 -0.002
H 1.498 2.265 2.907 -0.001 0.002 -0.002
H 3.888 -0.964 2.079 -0.007 0.000 -0.001
H 2.246 -1.883 0.463 0.006 -0.006 0.003

## C=CCOC/C=C\P(C)C

Energy above the relaxed shape: 0.568 eV

25
positions, forces
C -1.558 0.605 2.610 0.867 -0.399 -0.526
C -1.710 -0.729 2.597 4.595 1.738 -1.031
C -0.545 -1.662 2.215 -2.377 -0.173 -0.660
O -0.914 -2.446 1.043 0.762 1.387 0.063
C -0.743 -1.623 -0.141 -1.767 -3.760 -0.837
C 0.632 -1.547 -0.599 1.451 0.400 0.085
C 1.286 -0.420 -0.912 0.205 0.372 -0.114
P 0.551 1.264 -0.847 -0.648 -0.488 -0.723
C -0.194 1.306 -2.557 -1.667 -0.867 1.153
C 2.009 2.254 -1.228 0.877 -0.709 1.228
H -2.371 1.261 2.860 -0.142 0.180 0.107
H -0.592 1.066 2.297 -0.923 -0.382 0.342
H -2.568 -1.165 2.852 -3.332 -1.685 0.918
H 0.354 -1.130 2.051 0.924 0.738 -0.289
H -0.370 -2.394 2.961 0.086 -0.617 0.871
H -1.216 -0.705 -0.036 -0.727 1.913 0.405
H -1.365 -2.212 -0.900 0.815 0.828 0.700
H 1.200 -2.467 -0.638 -0.177 -0.241 -0.054
H 2.329 -0.509 -1.239 -0.321 0.086 0.081
H 0.467 0.994 -3.326 0.758 -0.287 -0.603
H -0.576 2.289 -2.777 -0.034 0.472 -0.015
H -1.085 0.621 -2.558 0.801 0.549 -0.048
H 2.661 2.186 -0.345 0.014 0.108 -0.247
H 2.552 1.860 -2.069 0.190 0.064 -0.484
H 1.752 3.281 -1.336 -0.232 0.773 -0.324

## OB(O)[C@H]1[C@@H]2[C@H](F)[C@H]12

Energy above the relaxed shape: 5.727 eV

14
positions, forces
O 1.134 -1.951 -0.201 -4.803 -4.538 -4.376
B 1.448 -0.845 0.365 0.284 0.789 2.113
O 2.773 -0.954 1.187 -5.155 4.136 -2.486
C 0.199 0.367 0.296 15.895 2.416 6.765
C -0.389 0.593 -0.929 -1.601 1.181 -3.211
C -1.635 1.086 -0.492 4.394 5.039 4.203
F -1.318 2.442 0.202 -1.549 -1.205 -1.166
C -1.033 0.062 0.295 -11.173 -4.401 0.584
H 0.070 -2.149 -0.804 4.970 1.562 3.014
H 2.543 0.045 1.289 2.096 -1.658 0.993
H 0.617 1.179 1.068 -1.167 -0.713 -2.060
H -0.273 0.110 -1.802 0.908 -1.639 -2.769
H -2.569 1.104 -0.815 -3.637 -0.023 -1.830
H -1.668 -0.786 0.452 0.537 -0.946 0.224